Computed positions (Å), relaxed positions (Å), forces (meV/Å, ±9) and work on the way back, half of force times distance (meV), distorted molecules. Atoms in the order of the SMILES, hydrogens last

C/N=C(\Cc1ccco1)OC

22
positions, relaxed positions, forces, work
C 0.870 2.178 0.640 0.870 2.178 0.640 4 -17 -10 0
N 1.283 0.869 1.122 1.283 0.869 1.122 7 8 6 0
C 0.414 -0.049 1.172 0.414 -0.049 1.172 46 68 -49 0
C -1.036 0.016 0.773 -1.036 0.016 0.773 1748 2442 -1731 0
C -1.199 -0.212 -0.690 -1.199 -0.212 -0.690 37 28 -65 0
C -0.328 -0.406 -1.710 -0.328 -0.406 -1.710 28 3 -3 0
C -1.123 -0.564 -2.893 -1.123 -0.564 -2.893 -34 -5 8 0
C -2.411 -0.453 -2.495 -2.411 -0.453 -2.495 32 -5 19 0
O -2.480 -0.237 -1.151 -2.480 -0.237 -1.151 11 0 -1 0
O 0.730 -1.285 1.611 0.730 -1.285 1.611 -34 13 8 0
C 2.093 -1.467 1.986 2.093 -1.467 1.986 -4 -25 -3 0
H 1.758 2.750 0.386 1.758 2.750 0.386 -1 -2 -5 0
H 0.338 2.724 1.421 0.338 2.724 1.421 -7 8 6 0
H 0.231 2.127 -0.245 0.231 2.127 -0.245 4 -2 12 0
H -1.543 -0.683 1.282 -1.587 -0.744 1.326 -1855 -2569 1864 160
H -1.447 0.991 1.040 -1.447 0.991 1.040 43 28 -36 0
H 0.745 -0.432 -1.627 0.745 -0.432 -1.627 -21 3 -3 0
H -0.780 -0.738 -3.897 -0.780 -0.738 -3.897 3 1 1 0
H -3.352 -0.504 -3.008 -3.352 -0.504 -3.008 -16 3 -16 0
H 2.166 -2.497 2.320 2.166 -2.497 2.320 -4 11 -4 0
H 2.365 -0.780 2.783 2.365 -0.780 2.783 3 2 12 0
H 2.748 -1.289 1.137 2.748 -1.289 1.137 9 3 -8 0

Sum of the work: 160 meV. Energy above the relaxed shape: 146 meV

CCc1ccc(-c2ccc(N)cc2)[nH]1

28
positions, relaxed positions, forces, work
C 3.679 -0.751 2.240 3.694 -0.710 2.231 435 2066 -546 48
C 3.758 -0.091 0.801 3.767 -0.098 0.832 1906 -845 1249 31
C 2.602 -0.397 -0.027 2.570 -0.401 -0.004 -1558 1071 905 33
C 2.416 -1.174 -1.115 2.417 -1.200 -1.111 944 -1113 -1044 13
C 1.067 -1.157 -1.494 1.047 -1.164 -1.488 -1217 644 433 11
C 0.422 -0.299 -0.573 0.390 -0.340 -0.601 -639 -1843 -2069 77
C -0.980 0.066 -0.528 -1.009 0.065 -0.526 -911 880 307 13
C -1.371 1.315 0.033 -1.398 1.278 0.048 -1117 -2091 -575 49
C -2.720 1.631 0.121 -2.734 1.653 0.109 82 787 -174 9
C -3.714 0.841 -0.420 -3.727 0.830 -0.419 -1862 -583 -214 15
N -5.120 1.187 -0.322 -5.078 1.176 -0.312 2356 353 977 52
C -3.361 -0.381 -0.984 -3.347 -0.383 -0.998 970 -475 -202 9
C -2.008 -0.765 -1.029 -2.015 -0.758 -1.045 -210 481 333 0
N 1.337 0.125 0.302 1.334 0.120 0.289 1661 -170 -172 -1
H 4.572 -0.465 2.821 4.583 -0.464 2.810 -300 -273 -261 0
H 2.823 -0.351 2.781 2.827 -0.342 2.779 -114 -49 6 0
H 3.587 -1.801 2.187 3.611 -1.794 2.169 -29 -1121 -135 -3
H 3.916 0.992 0.938 3.899 0.984 0.913 -83 -351 -183 4
H 4.682 -0.513 0.307 4.642 -0.480 0.309 -954 581 386 29
H 3.204 -1.743 -1.603 3.210 -1.738 -1.602 -197 239 135 0
H 0.599 -1.675 -2.336 0.596 -1.655 -2.334 242 375 477 4
H -0.653 1.956 0.447 -0.650 1.961 0.430 868 907 373 0
H -3.036 2.575 0.524 -3.007 2.598 0.561 120 336 319 12
H -5.672 0.761 -1.019 -5.661 0.772 -1.026 -523 -212 -737 -1
H -5.254 2.186 -0.240 -5.241 2.166 -0.232 -175 -235 -189 0
H -4.102 -1.074 -1.385 -4.106 -1.043 -1.399 82 303 156 3
H -1.770 -1.746 -1.411 -1.745 -1.713 -1.476 136 -10 -92 5
H 1.114 0.694 1.082 1.125 0.681 1.094 83 350 538 1

Sum of the work: 414 meV. Energy above the relaxed shape: 416 meV

CSC(=O)CCC(=O)CN

21
positions, relaxed positions, forces, work
C -1.843 1.934 -2.711 -1.895 1.918 -2.777 -2493 3221 -1162 77
S -2.663 0.844 -1.728 -2.644 0.720 -1.665 -644 -2349 3106 237
C -1.292 0.506 -0.588 -1.291 0.505 -0.552 3425 4972 -2528 -46
O -0.186 1.127 -0.733 -0.247 1.107 -0.664 -3095 -1894 17 114
C -1.500 -0.313 0.521 -1.552 -0.501 0.546 -2963 -4629 1041 525
C -0.498 -0.591 1.526 -0.394 -0.533 1.527 7117 10555 -10116 671
C 0.734 -1.095 0.812 0.868 -1.058 0.871 4247 -37 1308 322
O 0.934 -1.959 -0.016 0.829 -1.943 0.047 -2351 -206 -285 113
C 2.103 -0.506 1.309 2.173 -0.430 1.319 -1807 3656 -1641 67
N 3.284 -1.043 0.831 3.377 -0.989 0.748 2997 -2064 -2968 207
H -2.656 2.182 -3.471 -2.637 2.140 -3.539 1547 -146 477 2
H -1.040 1.427 -3.054 -1.006 1.495 -3.232 2577 -1026 -1815 170
H -1.535 2.842 -2.198 -1.634 2.820 -2.233 -42 -20 6 2
H -1.525 -1.338 0.118 -1.676 -1.479 0.080 -1242 -11 -667 107
H -2.414 -0.148 1.064 -2.492 -0.252 1.038 -840 233 -461 27
H -0.803 -1.041 2.210 -0.629 -1.206 2.355 -4570 -7496 10444 978
H -0.254 0.481 1.854 -0.210 0.455 1.948 483 -1538 345 47
H 2.193 -0.562 2.332 2.216 -0.484 2.410 -490 -17 2638 97
H 2.137 0.719 1.088 2.104 0.633 1.074 -369 -3081 425 136
H 3.341 -1.187 -0.179 3.318 -0.939 -0.261 -606 2195 -684 307
H 3.470 -2.052 0.789 3.424 -1.977 0.961 -880 -317 2521 225

Sum of the work: 4386 meV. Energy above the relaxed shape: 4193 meV

FC(F)(F)OCC(=S)Oc1ccccc1

22
positions, relaxed positions, forces, work
F 4.496 0.797 -0.241 4.496 0.797 -0.241 295 774 -827 0
C 3.529 0.172 0.438 3.529 0.172 0.438 -3797 5488 -5759 0
F 4.023 -0.540 1.208 4.090 -0.637 1.313 4959 -7163 7709 918
F 2.855 -0.563 -0.453 2.855 -0.563 -0.453 -685 -44 -953 0
O 2.740 1.029 1.103 2.740 1.029 1.103 -785 946 -294 0
C 1.997 1.927 0.279 1.997 1.927 0.279 12 -47 157 0
C 0.713 1.339 -0.266 0.713 1.339 -0.266 68 36 5 0
S 0.040 1.873 -1.639 0.040 1.873 -1.639 -28 -7 -19 0
O 0.230 0.418 0.567 0.230 0.418 0.567 -26 -29 19 0
C -0.949 -0.245 0.210 -0.949 -0.245 0.210 12 43 16 0
C -2.159 0.259 0.649 -2.159 0.259 0.649 -10 14 12 0
C -3.320 -0.441 0.342 -3.320 -0.441 0.342 -23 14 0 0
C -3.253 -1.620 -0.392 -3.253 -1.620 -0.392 23 -21 -18 0
C -2.021 -2.109 -0.817 -2.021 -2.109 -0.817 -13 53 31 0
C -0.853 -1.418 -0.515 -0.853 -1.418 -0.515 14 -46 -32 0
H 2.600 2.297 -0.545 2.600 2.297 -0.545 8 0 -15 0
H 1.739 2.759 0.930 1.739 2.759 0.930 -23 29 -16 0
H -2.186 1.181 1.213 -2.186 1.181 1.213 4 -13 -8 0
H -4.276 -0.062 0.674 -4.276 -0.062 0.674 8 -5 1 0
H -4.158 -2.159 -0.632 -4.158 -2.159 -0.632 -8 -5 7 0
H -1.968 -3.026 -1.384 -1.968 -3.026 -1.384 4 -27 -18 0
H 0.116 -1.773 -0.834 0.116 -1.773 -0.834 -8 11 4 0

Sum of the work: 918 meV. Energy above the relaxed shape: 775 meV

O=C(O)CC[C@H](O)F

15
positions, relaxed positions, forces, work
O -0.223 1.742 0.900 -0.205 1.705 0.859 -832 -1806 -611 38
C -0.711 0.652 1.227 -0.662 0.653 1.244 1461 2897 1669 51
O -1.427 0.633 2.392 -1.476 0.584 2.306 1371 -6866 -2881 259
C -0.448 -0.697 0.643 -0.429 -0.695 0.630 -1335 526 -2205 2
C 0.767 -0.868 -0.261 0.786 -0.800 -0.286 187 4267 -448 152
C 0.681 -0.167 -1.627 0.645 -0.125 -1.645 -324 889 -661 30
O 0.860 1.192 -1.692 0.808 1.229 -1.651 -1484 1409 4201 151
F -0.580 -0.414 -2.161 -0.621 -0.460 -2.141 -478 -632 -42 24
H -1.649 1.437 2.658 -1.605 1.490 2.616 -1151 5789 1515 96
H -0.319 -1.344 1.454 -0.352 -1.414 1.444 -500 -1193 1142 44
H -1.387 -0.883 0.020 -1.337 -0.949 0.080 1051 -368 1036 69
H 1.037 -1.818 -0.519 0.957 -1.860 -0.470 155 -2821 84 55
H 1.638 -0.374 0.176 1.678 -0.405 0.199 58 -304 313 9
H 1.391 -0.558 -2.352 1.354 -0.541 -2.359 87 -437 163 -6
H 0.396 1.604 -0.765 0.458 1.591 -0.824 1733 -1350 -3276 159

Sum of the work: 1136 meV. Energy above the relaxed shape: 1188 meV